Bond dissociation enthalpy by substituent (calculated, gas phase, 298.15 K, machine-learned potential, ±0.5 kcal/mol)

substituent: molecule; product; bond dissociation enthalpy (kcal/mol)
methyl: CCC(C)(C)C(C)C; C[CH]C(C)(C)C(C)C + [H]; 98.2
fluoro: CC(C)C(C)(C)CF; CC(C)C(C)(C)[CH]F + [H]; 99.2
ethyl: CCCC(C)(C)C(C)C; CC[CH]C(C)(C)C(C)C + [H]; 98.5
amino: CC(C)C(C)(C)CN; CC(C)C(C)(C)[CH]N + [H]; 92.2
chloro: CC(C)C(C)(C)CCl; CC(C)C(C)(C)[CH]Cl + [H]; 97.6
mercapto: CC(C)C(C)(C)CS; CC(C)C(C)(C)[CH]S + [H]; 94.4
carbamoyl: CC(C)C(C)(C)CC(N)=O; CC(C)C(C)(C)[CH]C(N)=O + [H]; 94.2
hydroxymethyl: CC(C)C(C)(C)CCO; CC(C)C(C)(C)[CH]CO + [H]; 99.3
dimethylamino: CC(C)C(C)(C)CN(C)C; CC(C)C(C)(C)[CH]N(C)C + [H]; 94.2
acetoxy: CC(=O)OCC(C)(C)C(C)C; CC(=O)O[CH]C(C)(C)C(C)C + [H]; 98.1
methoxycarbonyl: COC(=O)CC(C)(C)C(C)C; COC(=O)[CH]C(C)(C)C(C)C + [H]; 94.1
cyclopropyl: CC(C)C(C)(C)CC1CC1; CC(C)C(C)(C)[CH]C1CC1 + [H]; 96.4
acetamido: CC(=O)NCC(C)(C)C(C)C; CC(=O)N[CH]C(C)(C)C(C)C + [H]; 94.0
carboxy: CC(C)C(C)(C)CC(=O)O; CC(C)C(C)(C)[CH]C(=O)O + [H]; 93.7
ethynyl: C#CCC(C)(C)C(C)C; C#C[CH]C(C)(C)C(C)C + [H]; 89.3
H: CC(C)C(C)(C)C; [CH2]C(C)(C)C(C)C + [H]; 101.6
phenyl: CC(C)C(C)(C)Cc1ccccc1; CC(C)C(C)(C)[CH]c1ccccc1 + [H]; 90.5
nitro: CC(C)C(C)(C)C[N+](=O)[O-]; CC(C)C(C)(C)[CH][N+](=O)[O-] + [H]; 97.5
tert-butyl: CC(C)C(C)(C)CC(C)(C)C; CC(C)C(C)(C)[CH]C(C)(C)C + [H]; 96.7
aminomethyl: CC(C)C(C)(C)CCN; CC(C)C(C)(C)[CH]CN + [H]; 98.8

methoxy: COc1cccc(C(=O)NCF)c1; COc1c[c]ccc1 + O=[C]NCF; 102.0
methyl: Cc1cccc(C(=O)NCF)c1; Cc1c[c]ccc1 + O=[C]NCF; 101.8
hydroxy: O=C(NCF)c1cccc(O)c1; O=[C]NCF + Oc1c[c]ccc1; 102.0
carbamoyl: NC(=O)c1cccc(C(=O)NCF)c1; NC(=O)c1c[c]ccc1 + O=[C]NCF; 101.9
methoxycarbonyl: COC(=O)c1cccc(C(=O)NCF)c1; COC(=O)c1c[c]ccc1 + O=[C]NCF; 101.9
aminomethyl: NCc1cccc(C(=O)NCF)c1; NCc1c[c]ccc1 + O=[C]NCF; 102.2
fluoro: O=C(NCF)c1cccc(F)c1; O=[C]NCF + Fc1c[c]ccc1; 101.1
acetoxy: CC(=O)Oc1cccc(C(=O)NCF)c1; CC(=O)Oc1c[c]ccc1 + O=[C]NCF; 102.2
ethynyl: C#Cc1cccc(C(=O)NCF)c1; C#Cc1c[c]ccc1 + O=[C]NCF; 101.4
carboxy: O=C(O)c1cccc(C(=O)NCF)c1; O=C(O)c1c[c]ccc1 + O=[C]NCF; 101.7
cyano: N#Cc1cccc(C(=O)NCF)c1; N#Cc1c[c]ccc1 + O=[C]NCF; 100.9
nitro: O=C(NCF)c1cccc([N+](=O)[O-])c1; O=[C]NCF + O=[N+]([O-])c1c[c]ccc1; 101.2
phenyl: O=C(NCF)c1cccc(-c2ccccc2)c1; O=[C]NCF + [c]1cccc(-c2ccccc2)c1; 101.7
cyclopropyl: O=C(NCF)c1cccc(C2CC2)c1; O=[C]NCF + [c]1cccc(C2CC2)c1; 101.9
tert-butyl: CC(C)(C)c1cccc(C(=O)NCF)c1; CC(C)(C)c1c[c]ccc1 + O=[C]NCF; 102.0
acetamido: CC(=O)Nc1cccc(C(=O)NCF)c1; CC(=O)Nc1c[c]ccc1 + O=[C]NCF; 102.4
amino: Nc1cccc(C(=O)NCF)c1; Nc1c[c]ccc1 + O=[C]NCF; 102.1
methylsulfonyl: CS(=O)(=O)c1cccc(C(=O)NCF)c1; CS(=O)(=O)c1c[c]ccc1 + O=[C]NCF; 101.8
isopropyl: CC(C)c1cccc(C(=O)NCF)c1; CC(C)c1c[c]ccc1 + O=[C]NCF; 101.7
benzyl: O=C(NCF)c1cccc(Cc2ccccc2)c1; O=[C]NCF + [c]1cccc(Cc2ccccc2)c1; 102.1

acetyl: CC(=O)C1CCCC1; CC(=O)C1[CH]CCC1 + [H]; 97.0
carbamoyl: NC(=O)C1CCCC1; NC(=O)C1[CH]CCC1 + [H]; 96.6
mercapto: SC1CCCC1; SC1[CH]CCC1 + [H]; 96.0
carboxy: O=C(O)C1CCCC1; O=C(O)C1[CH]CCC1 + [H]; 97.0
ethynyl: C#CC1CCCC1; C#CC1[CH]CCC1 + [H]; 97.6
chloro: ClC1CCCC1; ClC1[CH]CCC1 + [H]; 95.7
ethyl: CCC1CCCC1; CCC1[CH]CCC1 + [H]; 96.3
benzyl: c1ccc(CC2CCCC2)cc1; [CH]1CCCC1Cc1ccccc1 + [H]; 97.0
formyl: O=CC1CCCC1; O=CC1[CH]CCC1 + [H]; 96.8
hydroxymethyl: OCC1CCCC1; OCC1[CH]CCC1 + [H]; 96.3
amino: NC1CCCC1; NC1[CH]CCC1 + [H]; 97.3
fluoro: FC1CCCC1; FC1[CH]CCC1 + [H]; 97.3
trifluoromethyl: FC(F)(F)C1CCCC1; FC(F)(F)C1[CH]CCC1 + [H]; 96.7
isopropyl: CC(C)C1CCCC1; CC(C)C1[CH]CCC1 + [H]; 96.4
methyl: CC1CCCC1; CC1[CH]CCC1 + [H]; 96.6
methylsulfonyl: CS(=O)(=O)C1CCCC1; CS(=O)(=O)C1[CH]CCC1 + [H]; 97.2
methylthio: CSC1CCCC1; CSC1[CH]CCC1 + [H]; 96.1
vinyl: C=CC1CCCC1; C=CC1[CH]CCC1 + [H]; 96.6
hydroxy: OC1CCCC1; OC1[CH]CCC1 + [H]; 97.0
tert-butyl: CC(C)(C)C1CCCC1; CC(C)(C)C1[CH]CCC1 + [H]; 95.7